## Conformers (calculated, gas phase, atoms numbered as in the SMILES, hydrogens last, ±0.4 kJ/mol)

### CN(C)c1c(CS[C@@H]2CCOCCO2)[nH]c2c1O[C@H](N)C[C@H]2Br

conformer,shape,energy above the lowest (kJ/mol)
1,C1-N2-C4-C5 88°; C4-C5-C6-S7 146°; C5-C6-S7-C8 -80°; C6-S7-C8-C9 61°; O18-C19-N20-H43 59°,0.00
2,C1-N2-C4-C5 -102°; C4-C5-C6-S7 88°; C5-C6-S7-C8 53°; C6-S7-C8-C9 175°; O18-C19-N20-H43 58°,0.42
3,C1-N2-C4-C5 113°; C4-C5-C6-S7 127°; C5-C6-S7-C8 -55°; C6-S7-C8-C9 -72°; O18-C19-N20-H43 60°,0.51
4,C1-N2-C4-C5 111°; C4-C5-C6-S7 -106°; C5-C6-S7-C8 -175°; C6-S7-C8-C9 -177°; O18-C19-N20-H43 59°,2.27
5,C1-N2-C4-C5 99°; C4-C5-C6-S7 134°; C5-C6-S7-C8 -56°; C6-S7-C8-C9 -72°; O18-C19-N20-H43 59°,9.55

### CO[C@@]1(F)CCC1(O)O

conformer,shape,energy above the lowest (kJ/mol)
1,C1-O2-C3-F4 -63°; C6-C7-O8-H17 81°; C6-C7-O9-H18 -167°; hydrogen bond O8-H···O2 2.09 Å,0.00
2,C1-O2-C3-F4 53°; C6-C7-O8-H17 -77°; C6-C7-O9-H18 -150°,2.97
3,C1-O2-C3-F4 -68°; C6-C7-O8-H17 82°; C6-C7-O9-H18 147°,5.71
4,C1-O2-C3-F4 66°; C6-C7-O8-H17 -66°; C6-C7-O9-H18 -74°,6.66

18
CO[C@@]1(F)CCC1(O)O conformer 1, 0.00 kJ/mol
C -2.0166 -1.3206 0.2075
O -1.3265 -0.1110 -0.0902
C -0.0955 0.0138 0.5149
F -0.2544 0.0484 1.8786
C 1.0102 -0.9064 -0.0150
C 1.3971 0.2223 -1.0078
C 0.6414 1.2250 -0.1165
O -0.1603 2.2083 -0.6806
O 1.5473 1.8016 0.7556
H -2.9550 -1.2766 -0.3339
H -1.4460 -2.1873 -0.1258
H -2.2099 -1.3974 1.2752
H 1.7711 -1.0571 0.7450
H 0.6977 -1.8581 -0.4330
H 2.4540 0.4294 -1.1370
H 0.9027 0.1125 -1.9690
H -1.0003 1.7920 -0.9016
H 1.0429 2.2613 1.4338

18
CO[C@@]1(F)CCC1(O)O conformer 2, 2.97 kJ/mol
C -0.5914 -1.8623 1.3961
O -0.8841 -1.2537 0.1354
C 0.1383 -0.5454 -0.4263
F 1.2755 -1.3295 -0.5105
C -0.3271 0.1210 -1.7184
C -0.5113 1.4390 -0.9211
C 0.4257 0.8707 0.1561
O 0.1145 1.0372 1.5029
O 1.7264 1.2850 -0.1337
H -1.5323 -2.2728 1.7464
H -0.2201 -1.1303 2.1079
H 0.1318 -2.6646 1.2666
H 0.4878 0.1873 -2.4326
H -1.2084 -0.3273 -2.1638
H -0.1734 2.3577 -1.3899
H -1.5216 1.5389 -0.5351
H 0.3416 1.9430 1.7325
H 2.3282 0.6062 0.1875

18
CO[C@@]1(F)CCC1(O)O conformer 3, 5.71 kJ/mol
C -1.0092 1.0088 -2.0908
O 0.1069 0.4109 -1.4421
C 0.0423 0.4618 -0.0797
F 0.1594 1.7664 0.3502
C -1.0819 -0.2357 0.7063
C -0.0002 -0.7440 1.6992
C 1.0687 -0.4441 0.6331
O 2.2413 0.2052 0.9865
O 1.3039 -1.6066 -0.1025
H -1.9381 0.5302 -1.7769
H -0.8648 0.8570 -3.1548
H -1.0536 2.0744 -1.8736
H -1.8519 0.4187 1.1017
H -1.5177 -1.0468 0.1290
H -0.0641 -1.7807 2.0140
H 0.1121 -0.0799 2.5515
H 2.8306 -0.4605 1.3512
H 1.5164 -1.3351 -1.0021

18
CO[C@@]1(F)CCC1(O)O conformer 4, 6.66 kJ/mol
C 2.2219 -0.3940 -0.8840
O 1.2864 0.6873 -0.8729
C 0.3487 0.5887 0.0907
F 0.9425 0.6943 1.3614
C -0.8423 1.5336 0.0185
C -1.7327 0.3979 0.5883
C -0.6314 -0.6176 0.1919
O -0.3238 -1.6518 1.0706
O -0.8133 -1.1489 -1.0764
H 2.8142 -0.3939 0.0290
H 2.8668 -0.2225 -1.7386
H 1.7023 -1.3435 -0.9944
H -0.7457 2.4395 0.6072
H -1.0746 1.7642 -1.0168
H -2.7001 0.2431 0.1188
H -1.8422 0.4625 1.6682
H 0.0591 -1.2583 1.8600
H -1.5357 -1.7808 -1.0216